**Enthalpies of isomers (computed, isolated molecules, 298.15 K)**

**C11H11NO4S (±3 kJ/mol)**

{"isomer": "C=C(/C=C/c1ccc([N+](=O)[O-])cc1)S(C)(=O)=O", "delta_h_relative_to_the_lowest_isomer_listed_kj_per_mol": 397}
{"isomer": "C=C(/C=C/S(C)(=O)=O)c1ccc([N+](=O)[O-])cc1", "delta_h_relative_to_the_lowest_isomer_listed_kj_per_mol": 401}
{"isomer": "COc1ccc(-c2cc(S(C)(=O)=O)no2)cc1", "delta_h_relative_to_the_lowest_isomer_listed_kj_per_mol": 241}
{"isomer": "C#Cc1cccc(S(=O)(=O)NCOC(C)=O)c1", "delta_h_relative_to_the_lowest_isomer_listed_kj_per_mol": 167}
{"isomer": "O=[N+]([O-])c1ccc(CC(=S)OC[C@H]2CO2)cc1", "delta_h_relative_to_the_lowest_isomer_listed_kj_per_mol": 439}
{"isomer": "COC(=O)c1cccc2cc(S(C)(=O)=O)[nH]c12", "delta_h_relative_to_the_lowest_isomer_listed_kj_per_mol": 0}
{"isomer": "C#CCNS(=O)(=O)c1cccc(C(=O)OC)c1", "delta_h_relative_to_the_lowest_isomer_listed_kj_per_mol": 211}
{"isomer": "CC(=O)Oc1cc2cccc(S(C)(=O)=O)c2[nH]1", "delta_h_relative_to_the_lowest_isomer_listed_kj_per_mol": 1}
{"isomer": "CSC(=O)/C=C\\[C@H](O)c1ccc([N+](=O)[O-])cc1", "delta_h_relative_to_the_lowest_isomer_listed_kj_per_mol": 322}
{"isomer": "O=[N+]([O-])c1ccc(COC(=S)C[C@H]2CO2)cc1", "delta_h_relative_to_the_lowest_isomer_listed_kj_per_mol": 438}
{"isomer": "C=C[C@H](S)OC(=O)Cc1ccc([N+](=O)[O-])cc1", "delta_h_relative_to_the_lowest_isomer_listed_kj_per_mol": 314}
{"isomer": "CSC(=O)CCC(=O)c1ccc([N+](=O)[O-])cc1", "delta_h_relative_to_the_lowest_isomer_listed_kj_per_mol": 255}

**C5H7F3O2Si (±0.9 kJ/mol)**

{"isomer": "O=C(/C=C\\[SiH3])OCC(F)(F)F", "delta_h_relative_to_the_lowest_isomer_listed_kj_per_mol": 0}
{"isomer": "O=C(/C=C/[SiH3])OCC(F)(F)F", "delta_h_relative_to_the_lowest_isomer_listed_kj_per_mol": 1}

**C16H21N3O (±4 kJ/mol)**

{"isomer": "Cc1nccc(CC(=O)[C@H]2CCCC[C@H]2N)c1C#CN", "delta_h_relative_to_the_lowest_isomer_listed_kj_per_mol": 24}
{"isomer": "COc1c2c(nn1CNc1ccccc1)CCCCC2", "delta_h_relative_to_the_lowest_isomer_listed_kj_per_mol": 0}
{"isomer": "CNc1ccc(C)c(COCCCc2ccnnc2)c1", "delta_h_relative_to_the_lowest_isomer_listed_kj_per_mol": 63}
{"isomer": "C[C@H]1C[C@]1(CC(=O)c1ccccc1)/N=N/[C@H]1CCCN1", "delta_h_relative_to_the_lowest_isomer_listed_kj_per_mol": 112}
{"isomer": "CC(=O)Nc1nnc2c(c1C)[C@H](C#CC(C)(C)C)CC2", "delta_h_relative_to_the_lowest_isomer_listed_kj_per_mol": 61}

**C14H14O (±1 kJ/mol)**

{"isomer": "CC#C[C@H]1C[C@H]1/C=C\\Oc1ccccc1", "delta_h_relative_to_the_lowest_isomer_listed_kj_per_mol": 0}
{"isomer": "CC#C[C@H]1C[C@@H]1/C=C\\Oc1ccccc1", "delta_h_relative_to_the_lowest_isomer_listed_kj_per_mol": 1}
{"isomer": "CC#C[C@H]1C[C@@H]1/C=C/Oc1ccccc1", "delta_h_relative_to_the_lowest_isomer_listed_kj_per_mol": 5}

**C8H13O2P (±0.9 kJ/mol)**

{"isomer": "C=C[C@H](O/C=C/C=O)P(C)C", "delta_h_relative_to_the_lowest_isomer_listed_kj_per_mol": 0}
{"isomer": "C=C[C@H](O/C=C\\C=O)P(C)C", "delta_h_relative_to_the_lowest_isomer_listed_kj_per_mol": 9}

**C4H7NO5S (±2 kJ/mol)**

{"isomer": "CS(=O)(=O)C/C(=N\\O)C(=O)O", "delta_h_relative_to_the_lowest_isomer_listed_kj_per_mol": 128}
{"isomer": "CS[C@H](O)C(=O)OC[N+](=O)[O-]", "delta_h_relative_to_the_lowest_isomer_listed_kj_per_mol": 268}
{"isomer": "O=CCNS(=O)(=O)CC(=O)O", "delta_h_relative_to_the_lowest_isomer_listed_kj_per_mol": 7}
{"isomer": "CS(=O)(=O)N[C@H](C=O)C(=O)O", "delta_h_relative_to_the_lowest_isomer_listed_kj_per_mol": 0}

**C10H15FN4 (±1 kJ/mol)**

{"isomer": "F[C@H](CCc1cncnn1)[C@H]1CCCN1", "delta_h_relative_to_the_lowest_isomer_listed_kj_per_mol": 0}
{"isomer": "F[C@H](CCc1cncnn1)[C@@H]1CCCN1", "delta_h_relative_to_the_lowest_isomer_listed_kj_per_mol": 3}

**C4H7ClOS (±0.7 kJ/mol)**

{"isomer": "S[C@H]1CO[C@@H](Cl)C1", "delta_h_relative_to_the_lowest_isomer_listed_kj_per_mol": 0}
{"isomer": "S[C@H]1CO[C@H](Cl)C1", "delta_h_relative_to_the_lowest_isomer_listed_kj_per_mol": 0}